Calculated bond dissociation enthalpies of OC1CCCC(F)N1 (isolated molecules, 298.15 K, ±0.5 kcal/mol)

{"bond": "C-O", "radicals_formed": "[OH] + FC1CCC[CH]N1", "bond_dissociation_enthalpy_kcal_per_mol": 95.7}
{"bond": "C-F", "radicals_formed": "OC1CCC[CH]N1 + [F]", "bond_dissociation_enthalpy_kcal_per_mol": 115.4}
{"bond": "O-H", "radicals_formed": "[O]C1CCCC(F)N1 + [H]", "bond_dissociation_enthalpy_kcal_per_mol": 107.1}
{"bond": "C-H", "radicals_formed": "O[C]1CCCC(F)N1 + [H]", "bond_dissociation_enthalpy_kcal_per_mol": 95.1}
{"bond": "C-H", "radicals_formed": "OC1[CH]CCC(F)N1 + [H]", "bond_dissociation_enthalpy_kcal_per_mol": 100.6}
{"bond": "C-H", "radicals_formed": "OC1C[CH]CC(F)N1 + [H]", "bond_dissociation_enthalpy_kcal_per_mol": 99.5}
{"bond": "C-H", "radicals_formed": "OC1CC[CH]C(F)N1 + [H]", "bond_dissociation_enthalpy_kcal_per_mol": 100.7}
{"bond": "C-H", "radicals_formed": "OC1CCC[C](F)N1 + [H]", "bond_dissociation_enthalpy_kcal_per_mol": 100.5}
{"bond": "N-H", "radicals_formed": "OC1CCCC(F)[N]1 + [H]", "bond_dissociation_enthalpy_kcal_per_mol": 100.4}